**Enthalpies of homolysis of CP(C)C1c2cc(B(O)O)ccc2CCC1(CN)C(F)(F)F, calculated (gas phase, 298.15 K, machine-learned potential, ±0.7 kcal/mol)**

bond: radicals formed | enthalpy of homolysis (kcal/mol)
C-P: methyl radical, [CH3] + C[P]C1c2cc(B(O)O)ccc2CCC1(CN)C(F)(F)F | 73.6
C-P: C[P]C + NCC1(C(F)(F)F)[CH]c2cc(B(O)O)ccc2CC1 | 57.0
C-B: CP(C)C1c2c[c]ccc2CCC1(CN)C(F)(F)F + O[B]O | 117.5
B-O: CP(C)C1c2cc([B]O)ccc2CCC1(CN)C(F)(F)F + hydroxyl radical, [OH] | 147.8
C-C: CP(C)C1[C](C(F)(F)F)CCc2ccc(B(O)O)cc21 + [CH2]N | 73.8
C-N: [CH2]C1(C(F)(F)F)CCc2ccc(B(O)O)cc2C1P(C)C + amino radical, [NH2] | 86.6
C-C: CP(C)C1[C](CN)CCc2ccc(B(O)O)cc21 + F[C](F)F | 93.8
C-F: CP(C)C1c2cc(B(O)O)ccc2CCC1(CN)[C](F)F + fluorine atom, [F] | 124.1
C-H: [CH2]P(C)C1c2cc(B(O)O)ccc2CCC1(CN)C(F)(F)F + hydrogen atom, [H] | 97.9
C-H: CP(C)[C]1c2cc(B(O)O)ccc2CCC1(CN)C(F)(F)F + hydrogen atom, [H] | 90.5
C-H: CP(C)C1c2[c]c(B(O)O)ccc2CCC1(CN)C(F)(F)F + hydrogen atom, [H] | 111.4
O-H: CP(C)C1c2cc(B([O])O)ccc2CCC1(CN)C(F)(F)F + hydrogen atom, [H] | 114.4
C-H: CP(C)C1c2cc(B(O)O)[c]cc2CCC1(CN)C(F)(F)F + hydrogen atom, [H] | 110.6
C-H: CP(C)C1c2cc(B(O)O)c[c]c2CCC1(CN)C(F)(F)F + hydrogen atom, [H] | 112.2
C-H: CP(C)C1c2cc(B(O)O)ccc2[CH]CC1(CN)C(F)(F)F + hydrogen atom, [H] | 84.2
C-H: CP(C)C1c2cc(B(O)O)ccc2C[CH]C1(CN)C(F)(F)F + hydrogen atom, [H] | 96.5
C-H: CP(C)C1c2cc(B(O)O)ccc2CCC1([CH]N)C(F)(F)F + hydrogen atom, [H] | 93.1
N-H: CP(C)C1c2cc(B(O)O)ccc2CCC1(C[NH])C(F)(F)F + hydrogen atom, [H] | 101.3